**Electron affinities of radicals (computed, gas phase, 298.15 K, machine-learned potential, ±0.5 kcal/mol)**

radical	anion	electron affinity (kcal/mol)
CS[C]1CC(C(C)C)CCC1=O	CS[C-]1CC(C(C)C)CCC1=O	39.7
CSC1CC(C(C)C)C[CH]C1=O	CSC1CC(C(C)C)C[CH-]C1=O	41.6
CS[C]1CC(C(F)(F)F)CCC1=O	CS[C-]1CC(C(F)(F)F)CCC1=O	47.1
CSC1CC(C(F)(F)F)C[CH]C1=O	CSC1CC(C(F)(F)F)C[CH-]C1=O	49.7
CS[C]1CC(CO)CCC1=O	CS[C-]1CC(CO)CCC1=O	42.9
CSC1CC(C[O])CCC1=O	CSC1CC(C[O-])CCC1=O	55.9
CSC1CC(CO)C[CH]C1=O	CSC1CC(CO)C[CH-]C1=O	44.5
CS[C]1CC(Cl)CCC1=O	CS[C-]1CC(Cl)CCC1=O	46.8
CSC1CC(Cl)C[CH]C1=O	CSC1CC(Cl)C[CH-]C1=O	49.9
CS[C]1CC(N(C)C)CCC1=O	CS[C-]1CC(N(C)C)CCC1=O	41.2
CSC1CC(N(C)C)C[CH]C1=O	CSC1CC(N(C)C)C[CH-]C1=O	42.5
CS[C]1CC(N)CCC1=O	CS[C-]1CC(N)CCC1=O	41.3
CSC1CC([NH])CCC1=O	CSC1CC([NH-])CCC1=O	32.6
CSC1CC(N)C[CH]C1=O	CSC1CC(N)C[CH-]C1=O	45.3
CS[C]1CC(NC(C)=O)CCC1=O	CS[C-]1CC(NC(C)=O)CCC1=O	44.9
CSC1CC([N]C(C)=O)CCC1=O	CSC1CC([N-]C(C)=O)CCC1=O	71.9
[CH2]C(=O)NC1CCC(=O)C(SC)C1	[CH2-]C(=O)NC1CCC(=O)C(SC)C1	41.6
CSC1CC(NC(C)=O)C[CH]C1=O	CSC1CC(NC(C)=O)C[CH-]C1=O	49.9
CS[C]1CC(O)CCC1=O	CS[C-]1CC(O)CCC1=O	43.3
CSC1CC([O])CCC1=O	CSC1CC([O-])CCC1=O	58.8
CSC1CC(O)C[CH]C1=O	CSC1CC(O)C[CH-]C1=O	45.3